**Enthalpies of isomers, computed (gas phase, 298.15 K, machine-learned potential, ±0.9 kJ/mol)**

C13H17NS:

| isomer | ΔH relative to the lowest isomer listed (kJ/mol) |
| --- | --- |
| C=C[C@@H](S/C=C/CC)c1ccc(N)cc1 | 1.2 |
| C=C[C@@H](S/C=C\CC)c1ccc(N)cc1 | 0.0 |

C6H7FO2:

| isomer | ΔH relative to the lowest isomer listed (kJ/mol) |
| --- | --- |
| CC(=O)[C@@H](C=O)/C=C/F | 4.8 |
| CC(=O)[C@@H](C=O)/C=C\F | 0.0 |